# Heats of reaction, computed (gas phase, 298.15 K, from a machine-learned potential, ±0.8 kcal/mol)

| reaction | reaction enthalpy (kcal/mol) |
| --- | --- |
| NC(=O)c1ccc2cccnc2c1 + O=C=O (carbon dioxide) = NC(=O)c1ccc2ccc(C(=O)O)nc2c1 | 3.3 |
| CNC(=O)c1ccc2ccc(C(N)=O)cc2n1 + O (water) = NC(=O)c1ccc2ccc(C(=O)O)nc2c1 + CN (methylamine) | 9.7 |
| N (ammonia) + O=C(O)c1ccc2ccc(C(=O)O)nc2c1 = NC(=O)c1ccc2ccc(C(=O)O)nc2c1 + O (water) | -0.4 |
| Cc1ccc2ccc(C(N)=O)cc2n1 + O=CO (formic acid) = NC(=O)c1ccc2ccc(C(=O)O)nc2c1 + C (methane) | -8.1 |
| NCNS(=O)(=O)c1ccc([N+](=O)[O-])cc1 + O (water) = NCNS(=O)(=O)c1ccccc1 + O[N+](=O)[O-] (nitric acid) | 27.6 |
| NCNS(=O)(=O)c1ccc(Cl)cc1 + Cl (hydrogen chloride) = NCNS(=O)(=O)c1ccccc1 + ClCl (chlorine) | 28.0 |
| NC(Cl)NS(=O)(=O)c1ccccc1 + Cl (hydrogen chloride) = NCNS(=O)(=O)c1ccccc1 + ClCl (chlorine) | 31.6 |
| NCNS(=O)(=O)c1ccccc1[N+](=O)[O-] + O (water) = NCNS(=O)(=O)c1ccccc1 + O[N+](=O)[O-] (nitric acid) | 23.0 |